**Calculated reaction thermochemistry (gas phase, 298.15 K, ±0.7 kcal/mol)**

reaction	reaction enthalpy (kcal/mol)	Gibbs energy of reaction (kcal/mol)
CSc1cc(CO)n[nH]1 + chlorine, ClCl → OCc1cc(SCCl)[nH]n1 + hydrogen chloride, Cl	-27.1	-26.1
CN(C)c1cncc(C(=O)O)c1 + chlorine, ClCl → CN(C)c1cnc(Cl)c(C(=O)O)c1 + hydrogen chloride, Cl	-25.1	-24.5
CS(=O)(=O)C=COCCC#N + water, O → CS(=O)(=O)CC(O)OCCC#N	-17.8	-5.3
CC(=O)C(=O)Cc1ccc(C(F)(F)F)cc1 + nitric acid, O[N+](=O)[O-] → CC(=O)C(=O)Cc1ccc(C(F)(F)F)c([N+](=O)[O-])c1 + water, O	-21.7	-19.7
C=Cc1cccc2ccc(C)cc12 + water, O → Cc1ccc2cccc(C(C)O)c2c1	-10.1	1.2
COC(=O)CC(=O)N(C)CN(C)C + water, O → CN(C)CN(C)C(=O)CC(=O)O + methanol, CO	3.3	1.8
CCc1cccc(S(C)(=O)=O)n1 + methane, C → ethane, CC + Cc1cccc(S(C)(=O)=O)n1	2.8	1.4
N#CC1CC(=O)N(C(=O)O)C1 + methane, C → hydrogen cyanide, C#N + CC1CC(=O)N(C(=O)O)C1	4.4	4.2